# Torsional energies of C[P@@H]c1ccc(C(F)(F)F)cc1, calculated (isolated molecules, the rest relaxed at each angle, atoms numbered as in the SMILES, hydrogens last, machine-learned potential, ±0.1 kcal/mol)

C1-P2-C3-C4 angle (degrees): relative energy (kcal/mol)
- -150: 0.8
- -120: 0.1
- -90: 0.0
- -60: 0.3
- -30: 0.3
- 0: 0.5
- 30: 0.7
- 60: 0.1
- 90: 0.0
- 120: 0.2
- 150: 0.3
- 180: 0.5